Calculated enthalpies of homolysis (gas phase, 298.15 K, from a machine-learned potential, ±0.02 eV)

**NCCCCCC(=O)O**

bond: radicals formed | enthalpy of homolysis (eV)
C-C: [CH2]N + [CH2]CCCC(=O)O | 3.548
C-N: [NH2] (amino radical) + [CH2]CCCCC(=O)O | 3.703
C-C: [CH2]CCCN + [CH2]C(=O)O | 3.739
C-C: [CH2]CCN + [CH2]CC(=O)O | 3.867
C-C: [CH2]CN + [CH2]CCC(=O)O | 3.872
C-H: N[CH]CCCCC(=O)O + [H] (hydrogen atom) | 3.992
C-C: [CH2]CCCCN + O=[C]O | 4.048
C-H: NCCCC[CH]C(=O)O + [H] (hydrogen atom) | 4.078
C-H: NCCC[CH]CC(=O)O + [H] (hydrogen atom) | 4.198
C-H: NCC[CH]CCC(=O)O + [H] (hydrogen atom) | 4.230
N-H: [NH]CCCCCC(=O)O + [H] (hydrogen atom) | 4.296
C-H: NC[CH]CCCC(=O)O + [H] (hydrogen atom) | 4.309
C-O: NCCCCC[C]=O + [OH] (hydroxyl radical) | 4.749
O-H: NCCCCCC([O])=O + [H] (hydrogen atom) | 4.749

**O=S(=O)(CF)NCO**

C-S: O=[S](=O)NCO + [CH2]F | 3.140
N-S: O=[S](=O)CF + [NH]CO | 3.377
C-N: [NH]S(=O)(=O)CF + [CH2]O | 4.101
C-O: [CH2]NS(=O)(=O)CF + [OH] (hydroxyl radical) | 4.133
C-H: O=S(=O)(CF)N[CH]O + [H] (hydrogen atom) | 4.147
C-H: O=S(=O)([CH]F)NCO + [H] (hydrogen atom) | 4.385
N-H: O=S(=O)(CF)[N]CO + [H] (hydrogen atom) | 4.624
O-H: [O]CNS(=O)(=O)CF + [H] (hydrogen atom) | 4.662
C-F: [CH2]S(=O)(=O)NCO + [F] (fluorine atom) | 4.714

**FCC1C2CC12**

C-C: [CH2]F + [CH]1C2CC12 | 3.992
C-H: F[CH]C1C2CC12 + [H] (hydrogen atom) | 4.225
C-H: FC[C]1C2CC12 + [H] (hydrogen atom) | 4.274
C-H: FCC1C2[CH]C21 + [H] (hydrogen atom) | 4.394
C-F: [F] (fluorine atom) + [CH2]C1C2CC12 | 4.729
C-H: FCC1[C]2CC21 + [H] (hydrogen atom) | 4.898

**C=NC(=O)CC1CC1**

C-C: C=N[C]=O + [CH2]C1CC1 | 2.921
C-N: C=[N] + O=[C]CC1CC1 | 3.198
C-H: C=NC(=O)[CH]C1CC1 + [H] (hydrogen atom) | 3.821
C-C: [CH2]C(=O)N=C + [CH]1CC1 | 4.044
C-H: [CH]=NC(=O)CC1CC1 + [H] (hydrogen atom) | 4.248
C-H: C=NC(=O)C[C]1CC1 + [H] (hydrogen atom) | 4.649
C-H: C=NC(=O)CC1[CH]C1 + [H] (hydrogen atom) | 4.720

**NC(=O)C=CC[N+](=O)[O-]**

C-N: [CH2]C=CC(N)=O + O=[N+][O-] | 1.886
C-H: NC(=O)C=C[CH][N+](=O)[O-] + [H] (hydrogen atom) | 3.631
C-C: N[C]=O + [CH]=CC[N+](=O)[O-] | 4.325
C-N: [NH2] (amino radical) + O=[C]C=CC[N+](=O)[O-] | 4.333
C-C: [CH]=CC(N)=O + [CH2][N+](=O)[O-] | 4.358
C-H: NC(=O)C=[C]C[N+](=O)[O-] + [H] (hydrogen atom) | 4.773
C-H: NC(=O)[C]=CC[N+](=O)[O-] + [H] (hydrogen atom) | 4.792
N-H: [NH]C(=O)C=CC[N+](=O)[O-] + [H] (hydrogen atom) | 4.904

**CCC(C)(C)C=O**

C-C: [CH2]C (ethyl radical) + C[C](C)C=O | 3.248
C-C: CC[C](C)C=O + [CH3] (methyl radical) | 3.323
C-C: CC[C](C)C + [CH]=O (formyl radical) | 3.529
C-H: CCC(C)(C)[C]=O + [H] (hydrogen atom) | 3.860
C-C: [CH3] (methyl radical) + [CH2]C(C)(C)C=O | 3.862
C-H: C[CH]C(C)(C)C=O + [H] (hydrogen atom) | 4.245
C-H: [CH2]CC(C)(C)C=O + [H] (hydrogen atom) | 4.386
C-H: [CH2]C(C)(C=O)CC + [H] (hydrogen atom) | 4.401

**NC1CCO1**

C-N: [NH2] (amino radical) + [CH]1CCO1 | 3.986
C-H: NC1C[CH]O1 + [H] (hydrogen atom) | 4.142
C-H: N[C]1CCO1 + [H] (hydrogen atom) | 4.181
C-H: NC1[CH]CO1 + [H] (hydrogen atom) | 4.449
N-H: [NH]C1CCO1 + [H] (hydrogen atom) | 4.460

**[SiH3]C=CC1CCC1**

C-H: [SiH3]C=C[C]1CCC1 + [H] (hydrogen atom) | 3.630
Si-H: [SiH2]C=CC1CCC1 + [H] (hydrogen atom) | 3.944
C-Si: [SiH3] + [CH]=CC1CCC1 | 4.238
C-C: [CH]=C[SiH3] + [CH]1CCC1 | 4.326
C-H: [SiH3]C=CC1C[CH]C1 + [H] (hydrogen atom) | 4.349
C-H: [SiH3]C=CC1[CH]CC1 + [H] (hydrogen atom) | 4.362
C-H: [SiH3][C]=CC1CCC1 + [H] (hydrogen atom) | 4.486
C-H: [SiH3]C=[C]C1CCC1 + [H] (hydrogen atom) | 4.612